Calculated conformers (gas phase, atoms numbered as in the SMILES, hydrogens last, machine-learned potential, ±0.1 kcal/mol)

**CC(=O)NCC(=O)N(C)CS**

conformer	shape	energy above the lowest (kcal/mol)
1	C1-C2-N4-C5 176°; C2-N4-C5-C6 -175°; N4-C5-C6-O7 4°; C5-C6-N8-C9 -15°; C6-N8-C10-S11 81°	0.00
2	C1-C2-N4-C5 177°; C2-N4-C5-C6 -177°; N4-C5-C6-O7 4°; C5-C6-N8-C9 -16°; C6-N8-C10-S11 80°	0.20
3	C1-C2-N4-C5 -168°; C2-N4-C5-C6 87°; N4-C5-C6-O7 34°; C5-C6-N8-C9 175°; C6-N8-C10-S11 82°	1.10
4	C1-C2-N4-C5 -180°; C2-N4-C5-C6 -179°; N4-C5-C6-O7 -2°; C5-C6-N8-C9 -176°; C6-N8-C10-S11 -94°	1.39
5	C1-C2-N4-C5 -178°; C2-N4-C5-C6 171°; N4-C5-C6-O7 2°; C5-C6-N8-C9 -173°; C6-N8-C10-S11 -83°	1.59

**CC(=O)NCC(=O)N(C)CS(C)(=O)=O**

conformer	shape	energy above the lowest (kcal/mol)
1	C1-C2-N4-C5 169°; C2-N4-C5-C6 -65°; N4-C5-C6-O7 -20°; C5-C6-N8-C9 -4°; C6-N8-C10-S11 96°	0.00
2	C1-C2-N4-C5 175°; C2-N4-C5-C6 -168°; N4-C5-C6-O7 1°; C5-C6-N8-C9 2°; C6-N8-C10-S11 99°	0.25
3	C1-C2-N4-C5 -179°; C2-N4-C5-C6 180°; N4-C5-C6-O7 -1°; C5-C6-N8-C9 -6°; C6-N8-C10-S11 94°	0.32
4	C1-C2-N4-C5 -173°; C2-N4-C5-C6 107°; N4-C5-C6-O7 88°; C5-C6-N8-C9 -179°; C6-N8-C10-S11 99°	0.62